# Geometry of N[C@@H]1C=N1, C2H4N2, computed (isolated molecules, Å, at the energy minimum)

Rotational constants (GHz): 24.062, 6.988, 6.497

8
N[C@@H]1C=N1 C2H4N2
H 0.052 -0.699 1.476
C 0.740 -0.350 -1.008
H 1.150 -1.175 -1.572
C -0.315 0.268 -0.259
H -0.972 0.570 1.625
N 1.131 0.749 -0.525
N -0.699 -0.196 1.025
H -1.086 0.834 -0.762